Calculated forces (meV/Å, ±9) and positions (Å), distorted molecules. Atoms in the order of the SMILES, hydrogens last

## C#CCCC#CCF

Energy above the relaxed shape: 265 meV

15
forces, positions
C 231 251 434 1.665 1.994 3.030
C -557 -188 -897 0.957 1.550 2.168
C -1254 1023 1705 0.139 0.991 1.064
C -154 855 -2550 0.860 -0.149 0.416
C -1070 -1226 -1067 0.037 -0.662 -0.705
C 1410 836 1596 -0.691 -1.129 -1.580
C 2068 217 926 -1.570 -1.653 -2.639
F -1808 916 -374 -2.714 -0.977 -2.634
H 29 -65 -26 2.242 2.424 3.810
H 352 -579 278 -0.141 1.801 0.359
H 923 206 -581 -0.833 0.649 1.526
H 229 -998 788 1.110 -0.895 1.113
H -75 -238 319 1.782 0.248 -0.035
H -277 -1098 78 -1.758 -2.677 -2.446
H -47 86 -630 -1.049 -1.555 -3.575

## Cc1ccc(/N=C\C=C\C(C)(C)C)cc1

Energy above the relaxed shape: 528 meV

34
forces, positions
C 3180 859 1100 2.246 -2.631 -3.900
C 74 -127 1756 2.081 -1.368 -3.106
C -162 1217 -957 1.554 -0.230 -3.667
C -496 -996 163 1.381 0.969 -2.954
C 697 1155 415 1.599 0.961 -1.585
N -399 -64 51 1.494 2.185 -0.861
C -656 -700 -550 0.706 2.234 0.151
C 459 1187 1264 -0.207 1.167 0.618
C -229 1599 -483 -0.894 1.340 1.765
C 810 -1540 139 -1.862 0.405 2.392
C -382 307 373 -1.324 0.101 3.805
C 529 2775 451 -3.239 0.993 2.495
C -1176 -894 2385 -1.930 -0.902 1.577
C 594 -1139 661 2.162 -0.143 -0.974
C -343 -155 -594 2.409 -1.297 -1.722
H -256 -323 23 2.809 -2.382 -4.807
H -553 387 -595 2.870 -3.339 -3.301
H -2074 -1036 -635 1.344 -3.068 -4.124
H -49 69 298 1.337 -0.241 -4.739
H 76 92 -389 0.958 1.863 -3.374
H 286 161 160 0.593 3.181 0.664
H -34 -812 -663 -0.230 0.241 0.119
H 173 -800 -315 -0.848 2.344 2.256
H 86 26 -157 -1.998 -0.571 4.348
H -122 -112 -218 -1.240 1.019 4.404
H 182 -226 -181 -0.333 -0.334 3.789
H -161 78 -360 -3.652 1.196 1.519
H -106 -1362 -790 -3.194 1.997 3.058
H -704 -886 642 -3.906 0.373 3.027
H 787 -51 -350 -1.002 -1.434 1.577
H -195 232 -1224 -2.325 -0.757 0.611
H 482 892 -429 -2.625 -1.634 2.093
H -348 41 -927 2.453 -0.113 0.098
H 35 152 -65 2.818 -2.177 -1.233